Computed geometry (gas phase, Å, at the energy minimum):

23
C7H12ClNOS
H 2.5888 0.2080 1.8325
H 2.5600 -1.9675 3.0770
H 0.2571 0.3455 -1.8450
H 1.3570 -2.5970 1.9585
C -1.2691 -0.0001 -0.4157
H -2.1017 1.7449 -3.0166
H -1.9426 -0.5460 -2.3654
H 0.4893 1.4958 0.7970
H 0.9723 -0.1578 2.4365
C 1.7459 -0.4801 1.7364
Cl -2.0058 0.8287 1.0228
O -0.8106 2.0495 -1.4192
H 1.9126 -0.7399 -0.4003
H -3.2824 -0.1327 -1.2771
C 2.1883 -1.8992 2.0568
C -2.0866 1.6049 -1.9370
H 2.9850 -2.2213 1.3860
S -0.3636 -1.4406 0.0825
C -2.2610 0.1076 -1.5546
C 1.2077 -0.3452 0.3301
C -0.1632 0.8943 -0.9908
N 0.8750 1.0223 -0.0157
H -2.8523 2.2259 -1.4789
SMILES: CC[C@@H]1N[C@@H]2OCC[C@@]2(Cl)S1